Calculated deprotonation enthalpies (isolated molecules, 298.15 K, machine-learned potential, ±2 kJ/mol):

**CSc1cc(C(N)=O)cc(O)n1**

ion formed: atom | deprotonation enthalpy (kJ/mol)
CSc1cc(C(N)=O)cc([O-])n1: O | 1409.1
CSc1cc(C([NH-])=O)cc(O)n1: N | 1453.7

**COC(CC(=O)O)(OC)S(C)=O**

COC(CC(=O)[O-])(OC)S(C)=O: O | 1409.8
COC([CH-]C(=O)O)(OC)S(C)=O: C | 1480.6
[CH2-]S(=O)C(CC(=O)O)(OC)OC: C | 1506.8

**COc1cscc1CO**

COc1cscc1C[O-]: O | 1546.6

**COC1CCC(=O)C(OC)C1**

COC1C[CH-]C(=O)C(OC)C1: C | 1517.9
CO[C-]1CC(OC)CCC1=O: C | 1518.0